# Conformers of CC(C)c1ccncc1C(C)C (calculated, gas phase, atoms numbered as in the SMILES, hydrogens last, ±0.4 kJ/mol)

conformer: shape | relative energy (kJ/mol)
1: C1-C2-C4-C5 90°; C8-C9-C10-C11 90° | 0.0
2: C1-C2-C4-C5 22°; C8-C9-C10-C11 61° | 0.2
3: C1-C2-C4-C5 62°; C8-C9-C10-C11 -115° | 4.2
4: C1-C2-C4-C5 117°; C8-C9-C10-C11 -65° | 6.5